## Geometry and vibrations (calculated, gas phase, Å, at the energy minimum)

### CC(C)NC[C@@H]1C[C@@H](N)CC[C@@]1(Cl)C(=O)O, C11H21ClN2O2

37
CC(C)NC[C@@H]1C[C@@H](N)CC[C@@]1(Cl)C(=O)O C11H21ClN2O2
C -1.27 -0.53 -2.98
C -1.92 -1.41 -1.93
C -3.43 -1.40 -2.06
N -1.58 -0.94 -0.58
C -0.16 -1.08 -0.21
C 0.58 0.25 -0.05
C 2.06 -0.04 0.27
C 2.30 -0.20 1.76
N 3.68 -0.60 2.00
C 2.03 1.13 2.47
C 1.06 2.02 1.69
C -0.04 1.24 0.98
Cl -1.01 0.38 2.26
C -1.02 2.22 0.31
O -0.89 3.41 0.42
O -1.99 1.68 -0.42
H -0.19 -0.54 -2.90
H -1.62 0.50 -2.88
H -1.53 -0.89 -3.97
H -1.56 -2.44 -2.06
H -3.90 -2.04 -1.31
H -3.73 -1.76 -3.04
H -3.81 -0.39 -1.94
H -2.15 -1.42 0.10
H 0.36 -1.66 -0.97
H -0.08 -1.64 0.72
H 0.54 0.77 -1.01
H 2.37 -0.95 -0.26
H 2.70 0.76 -0.09
H 1.58 -0.94 2.15
H 3.89 -0.58 2.99
H 3.83 -1.56 1.69
H 1.65 0.95 3.47
H 2.98 1.66 2.57
H 1.59 2.58 0.91
H 0.60 2.77 2.34
H -1.91 0.68 -0.43

Vibrational wavenumbers, cm⁻¹: 42, 58, 73, 79, 108, 126, 173, 184, 193, 238, 246, 258, 262, 280, 297, 307, 335, 352, 364, 384, 444, 455, 476, 490, 524, 538, 584, 650, 719, 732, 791, 810, 830, 852, 868, 888, 938, 940, 954, 967, 972, 994, 1024, 1037, 1084, 1089, 1102, 1113, 1117, 1136, 1152, 1180, 1188, 1212, 1219, 1248, 1265, 1286, 1294, 1305, 1318, 1339, 1358, 1366, 1369, 1374, 1388, 1408, 1416, 1418, 1427, 1434, 1469, 1482, 1490, 1495, 1496, 1508, 1510, 1512, 1520, 1546, 1658, 1815, 2887, 2974, 2980, 3028, 3032, 3036, 3038, 3040, 3047, 3059, 3086, 3096, 3100, 3111, 3118, 3123, 3128, 3132, 3490, 3532, 3576
Zero-point energy: 852.7 kJ/mol
Entropy at 298.15 K (vibrations below 60 cm^-1 counted as 60): 542.7 J/(mol K)
Rotational constants (GHz): 0.683, 0.345, 0.287

### CC(C)NC[C@@H]1C[C@@H](N)CC[C@]1(Cl)C(=O)O, C11H21ClN2O2

37
CC(C)NC[C@@H]1C[C@@H](N)CC[C@]1(Cl)C(=O)O C11H21ClN2O2
C 1.17 -3.42 -0.56
C -0.28 -3.10 -0.20
C -1.23 -3.74 -1.19
N -0.49 -1.64 -0.22
C -0.00 -0.96 0.98
C 0.13 0.55 0.82
C -1.18 1.23 0.39
C -1.12 2.74 0.59
N -1.04 3.01 2.03
C 0.10 3.32 -0.11
C 1.40 2.60 0.25
C 1.27 1.10 -0.05
Cl 2.82 0.31 0.44
C 1.22 0.90 -1.59
O 1.66 1.75 -2.32
O 0.71 -0.22 -2.07
H 1.87 -2.92 0.10
H 1.34 -4.49 -0.49
H 1.38 -3.09 -1.58
H -0.49 -3.49 0.81
H -1.06 -3.34 -2.19
H -2.27 -3.56 -0.91
H -1.08 -4.82 -1.22
H -1.48 -1.46 -0.32
H 0.97 -1.37 1.23
H -0.66 -1.15 1.84
H 0.35 0.92 1.82
H -1.40 1.02 -0.66
H -2.01 0.81 0.97
H -2.02 3.18 0.14
H -0.94 4.01 2.19
H -1.90 2.73 2.49
H 0.20 4.38 0.15
H -0.05 3.28 -1.19
H 1.62 2.70 1.31
H 2.22 3.01 -0.33
H 0.29 -0.81 -1.37

Vibrational wavenumbers, cm⁻¹: 38, 43, 66, 93, 103, 144, 160, 182, 202, 222, 226, 254, 258, 276, 311, 320, 357, 361, 384, 398, 422, 446, 454, 481, 528, 548, 637, 691, 723, 752, 800, 831, 845, 860, 866, 903, 918, 930, 938, 968, 978, 984, 1002, 1050, 1056, 1069, 1100, 1119, 1130, 1148, 1163, 1170, 1183, 1202, 1213, 1236, 1263, 1282, 1294, 1310, 1333, 1357, 1364, 1375, 1382, 1390, 1399, 1407, 1416, 1419, 1427, 1430, 1476, 1485, 1490, 1492, 1497, 1502, 1502, 1513, 1518, 1523, 1658, 1800, 2848, 2979, 2983, 2996, 3013, 3033, 3042, 3042, 3050, 3064, 3074, 3095, 3107, 3117, 3121, 3127, 3129, 3141, 3496, 3503, 3582
Zero-point energy: 852.9 kJ/mol
Entropy at 298.15 K (vibrations below 60 cm^-1 counted as 60): 541.4 J/(mol K)
Rotational constants (GHz): 0.675, 0.345, 0.298

### CC(C)NC[C@@H]1C[C@H](N)CC[C@@]1(Cl)C(=O)O, C11H21ClN2O2

37
CC(C)NC[C@@H]1C[C@H](N)CC[C@@]1(Cl)C(=O)O C11H21ClN2O2
C 0.60 -2.57 -3.31
C -0.06 -2.37 -1.96
C 0.86 -2.83 -0.84
N -0.39 -0.96 -1.81
C -1.19 -0.62 -0.64
C -0.41 0.17 0.41
C -1.27 0.41 1.64
C -0.55 1.19 2.73
N -1.44 1.33 3.88
C -0.03 2.51 2.17
C 0.87 2.28 0.96
C 0.17 1.48 -0.15
Cl -1.15 2.50 -0.83
C 1.19 1.25 -1.27
O 1.19 1.75 -2.36
O 2.21 0.49 -0.81
H 0.85 -3.62 -3.47
H -0.06 -2.25 -4.12
H 1.52 -1.98 -3.37
H -0.97 -2.99 -1.92
H 0.39 -2.71 0.14
H 1.11 -3.88 -0.96
H 1.78 -2.24 -0.84
H -0.84 -0.63 -2.65
H -1.58 -1.53 -0.16
H -2.05 -0.03 -0.94
H 0.47 -0.42 0.70
H -1.60 -0.54 2.04
H -2.17 0.97 1.35
H 0.31 0.59 3.06
H -0.98 1.84 4.62
H -2.25 1.87 3.62
H 0.53 3.05 2.94
H -0.88 3.14 1.89
H 1.22 3.22 0.55
H 1.75 1.70 1.26
H 2.82 0.41 -1.56

Vibrational wavenumbers, cm⁻¹: 25, 56, 73, 77, 104, 140, 175, 192, 202, 224, 230, 243, 246, 269, 278, 307, 331, 336, 369, 386, 425, 449, 462, 482, 496, 538, 544, 578, 608, 672, 737, 762, 797, 808, 861, 877, 902, 920, 933, 951, 968, 999, 1005, 1012, 1055, 1079, 1106, 1112, 1116, 1134, 1162, 1174, 1182, 1184, 1194, 1214, 1221, 1281, 1287, 1302, 1312, 1348, 1364, 1365, 1370, 1372, 1379, 1394, 1396, 1405, 1416, 1421, 1431, 1480, 1482, 1487, 1489, 1495, 1500, 1506, 1514, 1522, 1658, 1826, 2932, 3004, 3010, 3023, 3034, 3034, 3038, 3044, 3048, 3079, 3082, 3086, 3101, 3108, 3113, 3119, 3123, 3484, 3547, 3570, 3776
Zero-point energy: 850.2 kJ/mol
Entropy at 298.15 K (vibrations below 60 cm^-1 counted as 60): 548.2 J/(mol K)
Rotational constants (GHz): 0.696, 0.339, 0.289

### FC(F)CSSCC1CCC1, C7H12F2S2

23
FC(F)CSSCC1CCC1 C7H12F2S2
F 0.43 -5.08 0.19
C 1.23 -4.05 -0.20
F 2.51 -4.51 -0.17
C 1.10 -2.90 0.76
S -0.51 -2.09 0.65
S -0.37 -1.12 -1.13
C 0.43 0.45 -0.67
C -0.47 1.35 0.14
C 0.02 2.79 0.43
C -1.43 3.27 0.23
C -1.72 1.96 -0.54
H 0.99 -3.79 -1.23
H 1.89 -2.18 0.57
H 1.20 -3.28 1.78
H 0.67 0.91 -1.63
H 1.36 0.23 -0.15
H -0.74 0.86 1.07
H 0.67 3.15 -0.38
H 0.50 2.99 1.38
H -1.97 3.30 1.17
H -1.59 4.21 -0.30
H -2.67 1.46 -0.38
H -1.55 2.08 -1.61

Vibrational wavenumbers, cm⁻¹: 30, 34, 47, 70, 90, 125, 150, 186, 264, 287, 365, 388, 405, 462, 524, 565, 620, 719, 769, 775, 792, 850, 853, 910, 939, 965, 985, 1037, 1044, 1092, 1098, 1137, 1151, 1200, 1212, 1224, 1252, 1258, 1264, 1267, 1272, 1286, 1306, 1385, 1395, 1423, 1452, 1456, 1483, 1491, 1517, 3031, 3052, 3053, 3065, 3068, 3072, 3090, 3112, 3117, 3124, 3136, 3137
Zero-point energy: 484.1 kJ/mol
Entropy at 298.15 K (vibrations below 60 cm^-1 counted as 60): 475.7 J/(mol K)
Rotational constants (GHz): 2.359, 0.304, 0.297